Calculated electron affinities of radicals (gas phase, 298.15 K, ±2 kJ/mol)

| radical | anion | electron affinity (kJ/mol) |
| --- | --- | --- |
| COC(=O)CCc1cccc(C[NH])c1 | COC(=O)CCc1cccc(C[NH-])c1 | 100 |
| COC(=O)[CH]Cc1cccc(C)c1 | COC(=O)[CH-]Cc1cccc(C)c1 | 170 |
| COC(=O)[CH]Cc1cccc(N(C)C)c1 | COC(=O)[CH-]Cc1cccc(N(C)C)c1 | 171 |
| COC(=O)[CH]Cc1cccc(C(C)(C)C)c1 | COC(=O)[CH-]Cc1cccc(C(C)(C)C)c1 | 176 |
| COC(=O)[CH]Cc1cccc(-c2ccccc2)c1 | COC(=O)[CH-]Cc1cccc(-c2ccccc2)c1 | 181 |
| COC(=O)[CH]Cc1cccc(CN)c1 | COC(=O)[CH-]Cc1cccc(CN)c1 | 182 |
| COC(=O)[CH]Cc1cccc(O)c1 | COC(=O)[CH-]Cc1cccc(O)c1 | 184 |
| COC(=O)[CH]Cc1cccc(C(=O)OC)c1 | COC(=O)[CH-]Cc1cccc(C(=O)OC)c1 | 188 |
| COC(=O)[CH]Cc1cccc(Cl)c1 | COC(=O)[CH-]Cc1cccc(Cl)c1 | 188 |
| COC(=O)[CH]Cc1cccc(Br)c1 | COC(=O)[CH-]Cc1cccc(Br)c1 | 191 |
| COC(=O)[CH]Cc1cccc(C(F)(F)F)c1 | COC(=O)[CH-]Cc1cccc(C(F)(F)F)c1 | 196 |
| COC(=O)[CH]Cc1cccc(C(C)=O)c1 | COC(=O)[CH-]Cc1cccc(C(C)=O)c1 | 198 |
| [CH2]C(=O)c1cccc(CCC(=O)OC)c1 | [CH2-]C(=O)c1cccc(CCC(=O)OC)c1 | 202 |
| COC(=O)[CH]Cc1cccc(C#N)c1 | COC(=O)[CH-]Cc1cccc(C#N)c1 | 207 |
| COC(=O)CCc1cccc([O])c1 | COC(=O)CCc1cccc([O-])c1 | 226 |